# Computed vibrations of CC(C)(C)C[C@@H](C=O)CCO, C9H18O2 (isolated molecules, harmonic)

Vibrational wavenumbers, cm⁻¹: 51, 52, 86, 103, 146, 192, 224, 236, 268, 275, 292, 318, 322, 359, 370, 409, 422, 456, 476, 551, 675, 753, 825, 866, 885, 928, 948, 952, 956, 961, 994, 1036, 1044, 1074, 1095, 1125, 1142, 1186, 1220, 1236, 1261, 1289, 1299, 1320, 1354, 1378, 1387, 1400, 1403, 1406, 1427, 1432, 1445, 1480, 1484, 1489, 1492, 1496, 1515, 1516, 1525, 1525, 1771, 2923, 3003, 3014, 3019, 3023, 3024, 3029, 3046, 3053, 3070, 3098, 3100, 3101, 3103, 3104, 3105, 3107, 3801
Zero-point energy: 684 kJ/mol
Entropy at 298.15 K (vibrations below 60 cm^-1 counted as 60): 470.9 J/(mol K)
Rotational constants (GHz): 1.768, 0.608, 0.531